Acidities (calculated, gas phase, 298.15 K, machine-learned potential, ±0.4 kcal/mol)

**N#CCNCC(N)=O**

ion formed: atom; deprotonation enthalpy (kcal/mol)
- N#CCNCC([NH-])=O: N; 348.2
- N#CC[N-]CC(N)=O: N; 360.5
- N#CCN[CH-]C(N)=O: C; 362.4
- N#C[CH-]NCC(N)=O: C; 362.8

**N#CCNCC=O**

- N#CCN[CH-]C=O: C; 350.4
- N#CC[N-]CC=O: N; 363.0
- N#C[CH-]NCC=O: C; 366.0

**N#CCNCCN**

- N#CC[N-]CCN: N; 369.7
- N#C[CH-]NCCN: C; 370.9
- N#CCNCC[NH-]: N; 382.3

**N#CCNCCO**

- N#CCNCC[O-]: O; 363.5
- N#CC[N-]CCO: N; 364.3
- N#C[CH-]NCCO: C; 367.1

**NC(=O)CNCC=O**

- NC(=O)CN[CH-]C=O: C; 343.6
- [NH-]C(=O)CNCC=O: N; 352.6
- NC(=O)C[N-]CC=O: N; 365.1
- NC(=O)[CH-]NCC=O: C; 369.1

**NC(=O)CNCO**

- [NH-]C(=O)CNCO: N; 348.1
- NC(=O)[CH-]NCO: C; 362.8
- NC(=O)C[N-]CO: N; 366.9

**NCCNCC(F)(F)F**

- NCC[N-]CC(F)(F)F: N; 374.0
- [NH-]CCNCC(F)(F)F: N; 385.2

**NCCNCCN**

- NCC[N-]CCN: N; 380.9
- [NH-]CCNCCN: N; 384.7

**NCCNCCO**

- NCCNCC[O-]: O; 366.4
- NCC[N-]CCO: N; 376.2
- [NH-]CCNCCO: N; 385.4